Conformers, calculated (gas phase, atoms numbered as in the SMILES, hydrogens last, ±0.1 kcal/mol)

CC#CCC(=O)OCC1CCC1

conformer  shape                                                                     ΔE (kcal/mol)
1          C3-C4-C5-O6 110°; C4-C5-O7-C8 173°; C5-O7-C8-C9 -79°; O7-C8-C9-C10 -165°  0.00
2          C3-C4-C5-O6 4°; C4-C5-O7-C8 -178°; C5-O7-C8-C9 82°; O7-C8-C9-C10 169°     0.14
3          C3-C4-C5-O6 0°; C4-C5-O7-C8 180°; C5-O7-C8-C9 -180°; O7-C8-C9-C10 69°     0.17
4          C3-C4-C5-O6 0°; C4-C5-O7-C8 -180°; C5-O7-C8-C9 180°; O7-C8-C9-C10 53°     0.17
5          C3-C4-C5-O6 128°; C4-C5-O7-C8 180°; C5-O7-C8-C9 -177°; O7-C8-C9-C10 173°  0.22

Cc1ccc([C@@H](O)[C@@H](O)Cc2ccco2)cc1

conformer  shape                                                                                                                          ΔE (kcal/mol)
1          C4-C5-C6-O7 164°; C5-C6-O7-H24 172°; C5-C6-C8-O9 179°; C6-C8-O9-H26 164°; C6-C8-C10-C11 177°; hydrogen bond O7-H···O9 2.21 Å   0.00
2          C4-C5-C6-O7 -17°; C5-C6-O7-H24 171°; C5-C6-C8-O9 180°; C6-C8-O9-H26 167°; C6-C8-C10-C11 -177°; hydrogen bond O7-H···O9 2.21 Å  1.16
3          C4-C5-C6-O7 174°; C5-C6-O7-H24 172°; C5-C6-C8-O9 -177°; C6-C8-O9-H26 179°; C6-C8-C10-C11 85°; hydrogen bond O7-H···O9 2.15 Å   1.90
4          C4-C5-C6-O7 -7°; C5-C6-O7-H24 58°; C5-C6-C8-O9 177°; C6-C8-O9-H26 44°; C6-C8-C10-C11 -69°; hydrogen bond O9-H···O7 2.26 Å      1.96
5          C4-C5-C6-O7 -16°; C5-C6-O7-H24 179°; C5-C6-C8-O9 -178°; C6-C8-O9-H26 100°; C6-C8-C10-C11 -62°                                  2.30

C=CO[C@@H](/C=C/c1ccco1)CO

conformer  shape                                                                                       ΔE (kcal/mol)
1          C1-C2-O3-C4 -173°; C2-O3-C4-C5 76°; O3-C4-C5-C6 9°; C5-C6-C7-C8 179°; O3-C4-C12-O13 62°     0.00
2          C1-C2-O3-C4 -7°; C2-O3-C4-C5 81°; O3-C4-C5-C6 7°; C5-C6-C7-C8 -179°; O3-C4-C12-O13 -60°     0.91
3          C1-C2-O3-C4 171°; C2-O3-C4-C5 65°; O3-C4-C5-C6 -121°; C5-C6-C7-C8 180°; O3-C4-C12-O13 -60°  1.30
4          C1-C2-O3-C4 -2°; C2-O3-C4-C5 79°; O3-C4-C5-C6 136°; C5-C6-C7-C8 180°; O3-C4-C12-O13 60°     1.39
5          C1-C2-O3-C4 2°; C2-O3-C4-C5 154°; O3-C4-C5-C6 -5°; C5-C6-C7-C8 -178°; O3-C4-C12-O13 -61°    1.82

C=CO[C@@H](/C=C\c1ccco1)CO

conformer  shape                                                                                         ΔE (kcal/mol)
1          C1-C2-O3-C4 -1°; C2-O3-C4-C5 73°; O3-C4-C5-C6 -158°; C5-C6-C7-C8 177°; O3-C4-C12-O13 -60°     0.00
2          C1-C2-O3-C4 0°; C2-O3-C4-C5 76°; O3-C4-C5-C6 -144°; C5-C6-C7-C8 175°; O3-C4-C12-O13 -59°      0.09
3          C1-C2-O3-C4 176°; C2-O3-C4-C5 68°; O3-C4-C5-C6 -135°; C5-C6-C7-C8 173°; O3-C4-C12-O13 -60°    1.62
4          C1-C2-O3-C4 -175°; C2-O3-C4-C5 71°; O3-C4-C5-C6 -147°; C5-C6-C7-C8 172°; O3-C4-C12-O13 -178°  2.79
5          C1-C2-O3-C4 2°; C2-O3-C4-C5 159°; O3-C4-C5-C6 -142°; C5-C6-C7-C8 167°; O3-C4-C12-O13 157°     2.88

O=C(O)c1ccc(B(O)O)s1

conformer  shape                                                                                         ΔE (kcal/mol)
1          O1-C2-O3-H12 0°; O1-C2-C4-C5 -1°; C6-C7-B8-O9 179°; C7-B8-O9-H15 180°; C7-B8-O10-H16 0°       0.00
2          O1-C2-O3-H12 0°; O1-C2-C4-C5 -179°; C6-C7-B8-O9 0°; C7-B8-O9-H15 180°; C7-B8-O10-H16 180°     2.04
3          O1-C2-O3-H12 176°; O1-C2-C4-C5 -7°; C6-C7-B8-O9 -2°; C7-B8-O9-H15 180°; C7-B8-O10-H16 -1°     6.00
4          O1-C2-O3-H12 -178°; O1-C2-C4-C5 -176°; C6-C7-B8-O9 1°; C7-B8-O9-H15 180°; C7-B8-O10-H16 180°  7.36

COc1cccc2cc3cc(NN)c(S(C)(=O)=O)cc3cc12

conformer  shape                                                                                                               ΔE (kcal/mol)
1          C1-O2-C3-C4 1°; C10-C11-N12-N13 -14°; C11-N12-N13-H32 77°; C11-C14-S15-C16 71°; hydrogen bond N12-H···O17 2.04 Å    0.00
2          C1-O2-C3-C4 0°; C10-C11-N12-N13 -13°; C11-N12-N13-H32 149°; C11-C14-S15-C16 72°; hydrogen bond N12-H···O17 2.02 Å   0.29
3          C1-O2-C3-C4 -1°; C10-C11-N12-N13 100°; C11-N12-N13-H32 83°; C11-C14-S15-C16 -62°; hydrogen bond N13-H···O18 2.04 Å  3.72